**Proton affinities of CN(C)c1cnc(Br)nc1, computed (isolated molecules, 298.15 K, from a machine-learned potential, ±2 kJ/mol)**

| ion formed | atom | proton affinity (kJ/mol) |
| --- | --- | --- |
| CN(C)c1cnc(Br)[nH+]c1 | N | 920 |
| C[NH+](C)c1cnc(Br)nc1 | N | 876 |